Geometry and vibrations (calculated, gas phase, Å, at the energy minimum)

C#C[C@H]1CC[C@@H](C)CC1, C9H14

Vibrational wavenumbers, cm⁻¹: 82, 140, 186, 231, 256, 303, 317, 366, 428, 436, 497, 557, 641, 645, 662, 796, 798, 813, 892, 922, 954, 985, 992, 994, 1056, 1100, 1115, 1129, 1163, 1171, 1234, 1259, 1296, 1325, 1330, 1341, 1366, 1374, 1390, 1392, 1412, 1414, 1482, 1489, 1494, 1502, 1505, 1507, 2166, 2990, 3021, 3023, 3027, 3028, 3028, 3048, 3069, 3072, 3087, 3089, 3100, 3106, 3463
Zero-point energy: 130.2 kcal/mol
Entropy at 298.15 K (vibrations below 60 cm^-1 counted as 60): 383.2 J/(mol K)
Rotational constants (GHz): 2.551, 1.157, 1.141

23
C9H14
H -0.7800 -1.4525 0.3257
H 1.3871 0.0034 1.9063
C -0.9818 0.6675 0.5974
H 1.1269 -2.8950 -2.8077
H -0.6830 1.4066 1.3511
H -2.9584 0.4093 1.4498
C 1.4979 -1.3240 -1.2150
C 1.1848 1.0611 -0.6403
C 1.7211 -0.3042 -0.1855
C -0.3365 1.0660 -0.7278
C -2.4989 0.6673 0.4952
H 2.7997 -0.2242 -0.0330
H 1.6271 1.3292 -1.5998
H 1.4216 -1.6944 1.4438
H -0.8920 -0.9627 2.0094
H -2.8304 -0.0634 -0.2448
C -0.4558 -0.6941 1.0450
H 1.5084 1.8084 0.0896
H -0.6577 0.3639 -1.5032
H -2.8740 1.6450 0.1918
C 1.0647 -0.7094 1.1424
H -0.6872 2.0554 -1.0287
C 1.2963 -2.1592 -2.0617

CN1CCNC[C@@H](C(N)=O)[C@@H]1N(C)CC(N)=O, C10H21N5O2

Vibrational wavenumbers, cm⁻¹: 45, 50, 67, 101, 123, 139, 172, 185, 192, 196, 219, 229, 252, 270, 289, 327, 342, 363, 379, 406, 438, 458, 475, 489, 501, 539, 581, 597, 603, 642, 662, 690, 719, 787, 816, 837, 845, 881, 892, 926, 949, 961, 976, 1028, 1036, 1079, 1081, 1095, 1113, 1138, 1153, 1157, 1159, 1180, 1193, 1214, 1230, 1271, 1280, 1291, 1305, 1326, 1334, 1352, 1366, 1380, 1390, 1395, 1404, 1426, 1429, 1444, 1451, 1455, 1475, 1482, 1494, 1498, 1500, 1505, 1517, 1520, 1528, 1627, 1647, 1729, 1773, 2943, 2945, 2968, 2978, 3012, 3028, 3031, 3057, 3063, 3075, 3079, 3083, 3086, 3112, 3126, 3137, 3490, 3509, 3536, 3669, 3686
Zero-point energy: 209.7 kcal/mol
Entropy at 298.15 K (vibrations below 60 cm^-1 counted as 60): 545.9 J/(mol K)
Rotational constants (GHz): 0.631, 0.420, 0.332

38
C10H21N5O2
C 0.7256 -0.1910 0.6612
H -0.4407 1.0961 3.4744
H -2.7655 0.5752 0.8357
H 1.4441 0.6231 2.5024
H 0.6872 -2.0038 -2.8224
H -1.3065 -1.1983 -3.3278
N 3.2492 -1.4191 -1.4499
O 1.9228 -2.2691 1.0448
H -1.2741 -0.8281 0.2175
N -0.2518 -0.6363 -1.6175
N -0.6273 0.8820 2.5045
C 0.8618 -1.5292 -1.8557
H -1.0289 2.8604 1.8522
H 0.1561 1.7721 -1.8028
H 0.1812 2.7510 -0.3246
H -1.1698 2.8923 -1.4514
C 0.6532 0.8543 1.7872
O 2.2884 0.2149 -2.7040
H -0.6708 -1.2452 2.4795
H 4.1275 -0.9325 -1.5060
H 0.9634 -2.3391 -1.1278
C 2.1903 -0.7945 -2.0330
C 0.9514 -1.5622 1.2883
N -1.2001 1.1043 -0.3913
H 0.1319 -2.7906 2.6719
H -2.2528 -0.3573 -2.0975
C -1.4718 -1.0966 -2.2570
H 1.6184 0.0460 0.0858
C -0.5312 -0.1724 -0.2630
H 3.0639 -1.9614 -0.6165
H -2.7841 2.2479 0.2720
H 0.8822 1.8376 1.3690
C -2.1373 1.4504 0.6483
C -1.5411 1.8972 1.9763
H -2.3498 2.0423 2.6943
N -0.0149 -1.9429 2.1540
H -1.8161 -2.0640 -1.8609
C -0.4639 2.1869 -1.0102

CN1CCNC[C@@H](C(N)=O)[C@H]1N(C)CC(N)=O, C10H21N5O2

Vibrational wavenumbers, cm⁻¹: 34, 68, 81, 102, 120, 136, 157, 170, 196, 212, 227, 247, 276, 282, 313, 337, 352, 360, 369, 393, 437, 449, 468, 494, 496, 523, 546, 547, 585, 596, 656, 680, 740, 755, 797, 818, 856, 873, 891, 916, 960, 972, 1000, 1031, 1040, 1041, 1060, 1091, 1110, 1143, 1146, 1157, 1160, 1170, 1195, 1207, 1240, 1258, 1264, 1284, 1300, 1331, 1346, 1352, 1358, 1364, 1376, 1395, 1400, 1413, 1414, 1435, 1459, 1471, 1478, 1484, 1488, 1495, 1500, 1508, 1515, 1520, 1527, 1598, 1617, 1739, 1770, 2917, 2970, 2984, 3013, 3014, 3025, 3032, 3037, 3077, 3079, 3086, 3088, 3095, 3110, 3130, 3136, 3434, 3547, 3584, 3676, 3709
Zero-point energy: 209.4 kcal/mol
Entropy at 298.15 K (vibrations below 60 cm^-1 counted as 60): 543.2 J/(mol K)
Rotational constants (GHz): 0.692, 0.415, 0.343

38
C10H21N5O2
N 2.5604 1.1358 -1.2068
C -0.7880 -1.3670 0.6011
H -1.0727 2.8636 -0.7669
C -1.1120 2.1691 0.0714
N -2.6075 -1.1342 -1.1878
H -0.4360 1.2719 -2.3232
H 2.8618 1.2398 1.5780
H -0.0358 -0.3693 -1.8530
O 1.9507 3.1604 -0.3820
H 2.3268 0.1612 -1.1437
H -0.6573 0.4486 1.6750
C 1.8711 1.3135 1.1253
H -2.3128 -0.0625 -2.9249
N 1.2212 -2.2776 -0.5067
C 1.5121 -0.6719 2.3938
H -2.1629 1.9952 0.3311
H 1.7178 -1.5478 -0.0100
H 1.2850 2.0107 1.7335
H -0.7718 -1.8375 1.5896
H 0.9561 -0.1682 3.1965
C -0.6938 0.4704 -1.6234
H -2.7079 -0.3962 0.7508
N -0.3902 0.9630 -0.2896
H 1.6910 -3.0389 -0.9637
H 1.2027 -1.7141 2.3610
C -0.1582 0.0328 0.7836
H -0.6260 2.6584 0.9124
C -2.1535 0.0725 -1.8538
N 1.2984 -0.0290 1.0981
H -2.2619 -1.9575 -1.6614
C -2.2848 -1.2528 0.2190
H 2.5715 -0.6443 2.6389
C -0.1087 -2.4111 -0.2901
H -2.7891 -2.1429 0.5879
O -0.7526 -3.3408 -0.7486
C 2.0710 1.9603 -0.2327
H 2.5807 1.5331 -2.1302
H -2.7948 0.9032 -1.5487